## Electron affinities of radicals, calculated (isolated molecules, 298.15 K, ±0.02 eV)

radical: anion, electron affinity (eV)
[C]#CCC(=O)OCC: [C-]#CCC(=O)OCC, 3.154
C#C[CH]C(=O)OCC: C#C[CH-]C(=O)OCC, 2.028
[C]#CCC(=O)OCC#N: [C-]#CCC(=O)OCC#N, 3.558
C#C[CH]C(=O)OCC#N: C#C[CH-]C(=O)OCC#N, 2.555
C#CCC(=O)O[CH]C#N: C#CCC(=O)O[CH-]C#N, 1.966
[C]#CCC(=O)OCCN: [C-]#CCC(=O)OCCN, 3.417
C#C[CH]C(=O)OCCN: C#C[CH-]C(=O)OCCN, 2.159
C#CCC(=O)OCC[NH]: C#CCC(=O)OCC[NH-], 1.154